# Conformers (calculated, isolated molecules, atoms numbered as in the SMILES, hydrogens last, from a machine-learned potential, ±0.1 kcal/mol)

## COC(=O)COC(=O)[C@@H](O)F

{"conformer": "1", "shape": "C1-O2-C3-O4 -1°; O2-C3-C5-O6 -179°; C3-C5-O6-C7 75°; C5-O6-C7-O8 3°; O6-C7-C9-O10 164°; hydrogen bond O10-H···O8 2.16 Å", "relative_energy_kcal_per_mol": 0.00}
{"conformer": "2", "shape": "C1-O2-C3-O4 3°; O2-C3-C5-O6 7°; C3-C5-O6-C7 73°; C5-O6-C7-O8 0°; O6-C7-C9-O10 162°; hydrogen bond O10-H···O8 2.17 Å", "relative_energy_kcal_per_mol": 0.80}
{"conformer": "3", "shape": "C1-O2-C3-O4 0°; O2-C3-C5-O6 180°; C3-C5-O6-C7 175°; C5-O6-C7-O8 -2°; O6-C7-C9-O10 160°; hydrogen bond O10-H···O8 2.18 Å", "relative_energy_kcal_per_mol": 2.12}
{"conformer": "4", "shape": "C1-O2-C3-O4 1°; O2-C3-C5-O6 -172°; C3-C5-O6-C7 -163°; C5-O6-C7-O8 0°; O6-C7-C9-O10 -42°", "relative_energy_kcal_per_mol": 2.95}

## COC(=O)COC(=O)[C@@H](O)NC(C)=O

{"conformer": "1", "shape": "C1-O2-C3-O4 -1°; O2-C3-C5-O6 -175°; C3-C5-O6-C7 75°; C5-O6-C7-O8 -1°; O6-C7-C9-O10 -177°; hydrogen bond O10-H···O8 2.06 Å", "relative_energy_kcal_per_mol": 0.00}
{"conformer": "2", "shape": "C1-O2-C3-O4 2°; O2-C3-C5-O6 10°; C3-C5-O6-C7 71°; C5-O6-C7-O8 3°; O6-C7-C9-O10 65°; hydrogen bond O10-H···O14 2.15 Å", "relative_energy_kcal_per_mol": 0.16}
{"conformer": "3", "shape": "C1-O2-C3-O4 2°; O2-C3-C5-O6 9°; C3-C5-O6-C7 75°; C5-O6-C7-O8 -5°; O6-C7-C9-O10 -177°; hydrogen bond O10-H···O8 2.06 Å", "relative_energy_kcal_per_mol": 0.81}
{"conformer": "4", "shape": "C1-O2-C3-O4 1°; O2-C3-C5-O6 174°; C3-C5-O6-C7 -74°; C5-O6-C7-O8 -11°; O6-C7-C9-O10 166°; hydrogen bond O10-H···O14 2.03 Å", "relative_energy_kcal_per_mol": 0.82}
{"conformer": "5", "shape": "C1-O2-C3-O4 3°; O2-C3-C5-O6 10°; C3-C5-O6-C7 73°; C5-O6-C7-O8 -5°; O6-C7-C9-O10 -178°; hydrogen bond O10-H···O8 2.07 Å", "relative_energy_kcal_per_mol": 0.85}

## COC(=O)COC(=O)[C@@H](O)OC

{"conformer": "1", "shape": "C1-O2-C3-O4 0°; O2-C3-C5-O6 -177°; C3-C5-O6-C7 75°; C5-O6-C7-O8 3°; O6-C7-C9-O10 162°; hydrogen bond O10-H···O8 2.18 Å", "relative_energy_kcal_per_mol": 0.00}
{"conformer": "2", "shape": "C1-O2-C3-O4 0°; O2-C3-C5-O6 176°; C3-C5-O6-C7 -72°; C5-O6-C7-O8 -2°; O6-C7-C9-O10 172°; hydrogen bond O10-H···O8 2.06 Å", "relative_energy_kcal_per_mol": 0.42}
{"conformer": "3", "shape": "C1-O2-C3-O4 3°; O2-C3-C5-O6 10°; C3-C5-O6-C7 72°; C5-O6-C7-O8 0°; O6-C7-C9-O10 160°; hydrogen bond O10-H···O8 2.19 Å", "relative_energy_kcal_per_mol": 0.60}
{"conformer": "4", "shape": "C1-O2-C3-O4 1°; O2-C3-C5-O6 176°; C3-C5-O6-C7 -73°; C5-O6-C7-O8 -3°; O6-C7-C9-O10 159°; hydrogen bond O10-H···O8 2.20 Å", "relative_energy_kcal_per_mol": 0.90}

## COC(=O)COC(=O)[C@@H](O)SC

{"conformer": "1", "shape": "C1-O2-C3-O4 1°; O2-C3-C5-O6 179°; C3-C5-O6-C7 -72°; C5-O6-C7-O8 -4°; O6-C7-C9-O10 161°; hydrogen bond O10-H···O8 2.08 Å", "relative_energy_kcal_per_mol": 0.00}
{"conformer": "2", "shape": "C1-O2-C3-O4 0°; O2-C3-C5-O6 -177°; C3-C5-O6-C7 75°; C5-O6-C7-O8 3°; O6-C7-C9-O10 160°; hydrogen bond O10-H···O8 2.09 Å", "relative_energy_kcal_per_mol": 0.89}
{"conformer": "3", "shape": "C1-O2-C3-O4 -1°; O2-C3-C5-O6 -177°; C3-C5-O6-C7 74°; C5-O6-C7-O8 4°; O6-C7-C9-O10 167°; hydrogen bond O10-H···O8 2.14 Å", "relative_energy_kcal_per_mol": 1.38}
{"conformer": "4", "shape": "C1-O2-C3-O4 -2°; O2-C3-C5-O6 -5°; C3-C5-O6-C7 -72°; C5-O6-C7-O8 -6°; O6-C7-C9-O10 160°; hydrogen bond O10-H···O8 2.19 Å", "relative_energy_kcal_per_mol": 1.60}
{"conformer": "5", "shape": "C1-O2-C3-O4 0°; O2-C3-C5-O6 178°; C3-C5-O6-C7 -72°; C5-O6-C7-O8 -6°; O6-C7-C9-O10 160°", "relative_energy_kcal_per_mol": 1.63}